Tautomers (calculated, isolated molecules, 298.15 K, ±2 kJ/mol):

tautomer A	tautomer B	ΔH (A to B) (kJ/mol)	ΔG (A to B) (kJ/mol)
C=CCC(O)C=C(O)CF	C=CCC(O)CC(=O)CF	-38.3	-41.7
C=CCC(O)CC(O)=CF	C=CCC(O)CC(=O)CF	-45.3	-47.9
CC#CC(O)CC(O)=CC(C)C	CC#CC(O)CC(=O)CC(C)C	-44.0	-40.6
CC#CC(O)C=C(O)CC(C)C	CC#CC(O)CC(=O)CC(C)C	-44.5	-42.6
CC#CC=C(O)CC(O)C#CC	CC#CCC(=O)CC(O)C#CC	-18.1	-18.5
CC#CCC(O)=CC(O)C#CC	CC#CCC(=O)CC(O)C#CC	-41.1	-40.9
CC#CCC(O)=CC(O)CC#N	CC#CCC(=O)CC(O)CC#N	-44.8	-44.8
CC#CC=C(O)CC(O)CC#N	CC#CCC(=O)CC(O)CC#N	-13.0	-14.0